Isomers of C17H22N4OS2 (computed, gas phase, 298.15 K, machine-learned potential, ±0.3 kcal/mol)

isomer	enthalpy above the lowest of these (kcal/mol)
CC(C)[C@H]1SC[C@H](Cc2nnns2)C[C@H]1NC(=O)c1ccccc1	0.0
CC(C)[C@H]1SC[C@@H](Cc2nnns2)C[C@@H]1NC(=O)c1ccccc1	1.2
CC(C)[C@H]1SC[C@H](Cc2nnns2)C[C@@H]1NC(=O)c1ccccc1	3.2
CC(C)[C@H]1SC[C@@H](Cc2nnns2)C[C@H]1NC(=O)c1ccccc1	4.7